# Calculated geometry of C[S@@](=O)/C=C/C=C/C=C\C#N, C8H9NOS (gas phase, Å, at the energy minimum)

Rotational constants (GHz): 2.590, 0.287, 0.267

20
C8H9NOS
H 0.9155 -0.6913 1.4081
H 2.8797 0.6905 1.7671
C -3.9116 -1.5996 0.1108
C 3.4411 2.8717 -0.7731
C -0.4031 -0.6405 -0.3196
H -1.1558 -2.1332 1.0203
N 3.3297 3.4553 -1.7684
C 2.7122 1.1890 0.8204
H -3.8325 -2.1492 1.0473
O -2.5856 -1.1556 -2.1309
S -2.5717 -2.0912 -0.9860
H -3.8414 -0.5267 0.2743
C 3.5780 2.1552 0.4538
C 1.5754 0.7668 0.0408
C 0.7374 -0.2059 0.4541
H 1.4016 1.2564 -0.9110
H 4.4138 2.4251 1.0810
H -0.5867 -0.1761 -1.2832
H -4.8394 -1.8531 -0.3955
C -1.2567 -1.5877 0.0895